Distorted molecules, computed forces (eV/Å, ±0.009) and positions (Å). Atoms in the order of the SMILES, hydrogens last

**O[C@H]([C@H](O)CF)[C@@H]1CO1**

Energy above the relaxed shape: 0.609 eV

atom	Fx (eV/Å)	Fy (eV/Å)	Fz (eV/Å)	x (Å)	y (Å)	z (Å)
O1	0.020	-0.055	0.023	0.062	0.727	1.519
C2	0.023	0.058	-0.183	-0.514	0.363	0.285
C3	0.403	0.058	1.097	0.007	-1.014	-0.077
O4	-0.015	-0.230	0.625	-0.600	-1.365	-1.307
C5	-5.190	-2.030	-8.512	-0.271	-1.993	1.106
F6	0.206	0.754	0.950	0.104	-3.271	0.554
C7	0.002	0.011	0.057	-0.179	1.372	-0.788
C8	-0.003	-0.005	-0.001	1.104	2.065	-0.786
O9	0.000	0.021	-0.006	-0.086	2.716	-0.302
H10	-0.005	0.018	-0.001	-0.040	1.683	1.590
H11	-0.010	-0.004	0.011	-1.606	0.305	0.369
H12	0.013	0.061	-0.115	1.096	-0.962	-0.183
H13	0.004	-0.044	0.027	-0.378	-2.283	-1.484
H14	3.079	1.129	5.418	0.172	-1.791	1.929
H15	1.485	0.261	0.622	-1.409	-2.082	1.141
H16	-0.007	-0.002	-0.012	-0.715	1.262	-1.721
H17	-0.007	-0.002	-0.011	1.829	1.830	-0.017
H18	0.001	0.004	0.008	1.489	2.467	-1.712

**CC(=O)C/C=C/C(=O)CN**

Energy above the relaxed shape: 1.587 eV

atom	Fx (eV/Å)	Fy (eV/Å)	Fz (eV/Å)	x (Å)	y (Å)	z (Å)
C1	-4.277	-2.825	4.389	0.955	2.413	-3.176
C2	1.348	2.741	-2.254	0.989	1.249	-1.973
O3	-1.531	0.414	0.484	1.897	0.437	-1.963
C4	0.422	-1.241	1.711	-0.028	1.557	-0.899
C5	3.556	0.947	0.954	-0.052	0.381	0.072
C6	-2.210	-2.129	1.489	-1.128	-0.249	0.432
C7	-3.667	1.897	-1.575	-1.120	-1.451	1.453
O8	2.060	0.396	-0.154	-2.229	-1.958	1.690
C9	0.938	0.216	1.142	0.128	-1.826	2.124
N10	4.651	-0.313	-3.843	-0.009	-2.960	3.032
H11	0.529	0.463	-0.291	-0.043	2.252	-3.609
H12	3.518	-0.670	-3.064	1.721	2.152	-3.732
H13	0.166	1.261	0.194	1.012	3.315	-2.636
H14	-0.056	-0.006	-0.556	-1.040	1.698	-1.259
H15	0.195	-0.915	-0.537	0.217	2.524	-0.379
H16	-1.916	0.950	-1.556	0.949	0.040	0.601
H17	0.779	-0.530	0.277	-2.137	0.058	0.074
H18	0.538	-0.091	-0.135	0.835	-2.052	1.342
H19	-0.257	-0.659	-0.468	0.516	-0.932	2.676
H20	-4.464	0.824	3.580	-0.708	-2.753	3.586
H21	-0.323	-0.731	0.213	-0.281	-3.705	2.423

**CC#C/C=N\C(=O)CNC(C)=O**

Energy above the relaxed shape: 0.370 eV

atom	Fx (eV/Å)	Fy (eV/Å)	Fz (eV/Å)	x (Å)	y (Å)	z (Å)
C1	-0.616	0.833	-1.182	-1.721	1.466	2.197
C2	1.627	1.042	-2.193	-0.873	2.054	1.157
C3	-2.403	-1.086	2.820	-0.146	2.502	0.251
C4	0.640	-1.311	-1.117	0.714	2.921	-0.776
N5	-0.728	0.505	0.061	1.181	2.109	-1.677
C6	2.243	0.027	2.052	0.723	0.771	-1.691
O7	-1.367	-0.193	-1.173	-0.166	0.333	-2.332
C8	-3.450	0.599	0.107	1.613	-0.152	-0.771
N9	1.214	1.220	0.638	1.061	-1.489	-0.775
C10	-0.732	-0.531	0.110	0.148	-1.858	0.139
C11	0.930	-0.803	-0.885	-0.564	-3.167	-0.123
O12	0.005	0.282	0.433	-0.118	-1.187	1.116
H13	-0.035	0.045	0.529	-1.546	1.990	3.118
H14	0.069	-0.740	0.267	-1.470	0.431	2.256
H15	0.786	-0.117	0.297	-2.790	1.582	1.900
H16	0.236	0.538	0.058	1.036	3.937	-0.820
H17	2.372	-0.215	-0.735	2.583	-0.073	-1.095
H18	0.083	-0.180	0.214	1.520	0.280	0.220
H19	-0.105	-0.842	-1.135	1.054	-1.926	-1.649
H20	-0.114	0.064	0.056	-0.703	-3.688	0.817
H21	-0.126	0.073	0.075	-1.526	-2.967	-0.585
H22	-0.528	0.792	0.702	0.006	-3.850	-0.819

**C/C(C=O)=C/CCO**

Energy above the relaxed shape: 2.799 eV

atom	Fx (eV/Å)	Fy (eV/Å)	Fz (eV/Å)	x (Å)	y (Å)	z (Å)
C1	0.597	-6.911	0.818	1.674	0.984	-1.709
C2	2.275	3.155	-2.879	0.610	0.672	-0.640
C3	-5.803	-0.879	6.047	0.761	1.695	0.321
O4	2.631	1.549	-0.699	1.610	2.445	0.619
C5	-0.972	-4.617	2.008	-0.511	0.007	-0.821
C6	0.803	-4.227	-4.865	-1.550	-0.332	0.333
C7	0.921	-0.014	-4.736	-1.159	-1.564	1.233
O8	-1.048	-0.258	2.499	-0.049	-1.300	1.982
H9	-1.378	1.317	-1.143	2.677	0.679	-1.210
H10	0.111	1.907	-0.584	1.585	1.893	-2.189
H11	0.697	1.614	0.320	1.468	0.102	-2.427
H12	2.032	0.219	-2.206	-0.231	1.660	1.199
H13	-0.238	1.708	0.150	-0.472	-0.887	-1.527
H14	0.178	0.192	1.175	-2.400	-0.636	-0.339
H15	-1.223	3.853	2.791	-1.781	0.477	0.832
H16	-2.125	-0.051	1.878	-1.906	-1.848	1.867
H17	0.826	1.452	1.080	-1.155	-2.496	0.515
H18	1.718	-0.008	-1.654	0.765	-1.270	1.560